## Electron affinities of radicals, computed (isolated molecules, 298.15 K, machine-learned potential, ±2 kJ/mol)

radical: anion; electron affinity (kJ/mol)
COC1[CH]C(=O)N(O)C1: COC1[CH-]C(=O)N(O)C1; 226
COC1CC(=O)N([O])C1: COC1CC(=O)N([O-])C1; 167
COC1C[N]C(=O)C1: COC1C[N-]C(=O)C1; 262
COC1[CH]C(=O)NC1: COC1[CH-]C(=O)NC1; 186
CON1CC(F)[CH]C1=O: CON1CC(F)[CH-]C1=O; 237